**Bonds broken and formed, calculated (isolated molecules, 298.15 K, bond dissociation enthalpies in kJ/mol, ±1.8 kJ/mol)**

NC(CO)CBr + N -> NN + OCCCBr: ΔH 128.6 kJ/mol
  broken: N-C in NC(CO)CBr 357.1, N-H in N 448.6
  formed: N-N in NN 273.5, C-H in OCCCBr 403.6